Bond dissociation enthalpy by substituent (calculated, gas phase, 298.15 K, from a machine-learned potential, ±0.5 kcal/mol)

{"substituent": "ethyl", "molecule": "CCc1ncccc1C(=O)O", "product": "CCc1nc[c]cc1C(=O)O + [H]", "bond_dissociation_enthalpy_kcal_per_mol": 113.8}
{"substituent": "aminomethyl", "molecule": "NCc1ncccc1C(=O)O", "product": "NCc1nc[c]cc1C(=O)O + [H]", "bond_dissociation_enthalpy_kcal_per_mol": 113.8}
{"substituent": "tert-butyl", "molecule": "CC(C)(C)c1ncccc1C(=O)O", "product": "CC(C)(C)c1nc[c]cc1C(=O)O + [H]", "bond_dissociation_enthalpy_kcal_per_mol": 113.8}
{"substituent": "acetyl", "molecule": "CC(=O)c1ncccc1C(=O)O", "product": "CC(=O)c1nc[c]cc1C(=O)O + [H]", "bond_dissociation_enthalpy_kcal_per_mol": 113.8}
{"substituent": "methoxycarbonyl", "molecule": "COC(=O)c1ncccc1C(=O)O", "product": "COC(=O)c1nc[c]cc1C(=O)O + [H]", "bond_dissociation_enthalpy_kcal_per_mol": 113.9}
{"substituent": "ethynyl", "molecule": "C#Cc1ncccc1C(=O)O", "product": "C#Cc1nc[c]cc1C(=O)O + [H]", "bond_dissociation_enthalpy_kcal_per_mol": 113.9}
{"substituent": "vinyl", "molecule": "C=Cc1ncccc1C(=O)O", "product": "C=Cc1nc[c]cc1C(=O)O + [H]", "bond_dissociation_enthalpy_kcal_per_mol": 113.9}
{"substituent": "cyclopropyl", "molecule": "O=C(O)c1cccnc1C1CC1", "product": "O=C(O)c1c[c]cnc1C1CC1 + [H]", "bond_dissociation_enthalpy_kcal_per_mol": 114.1}
{"substituent": "carbamoyl", "molecule": "NC(=O)c1ncccc1C(=O)O", "product": "NC(=O)c1nc[c]cc1C(=O)O + [H]", "bond_dissociation_enthalpy_kcal_per_mol": 114.1}
{"substituent": "dimethylamino", "molecule": "CN(C)c1ncccc1C(=O)O", "product": "CN(C)c1nc[c]cc1C(=O)O + [H]", "bond_dissociation_enthalpy_kcal_per_mol": 114.2}
{"substituent": "methylsulfonyl", "molecule": "CS(=O)(=O)c1ncccc1C(=O)O", "product": "CS(=O)(=O)c1nc[c]cc1C(=O)O + [H]", "bond_dissociation_enthalpy_kcal_per_mol": 114.3}
{"substituent": "bromo", "molecule": "O=C(O)c1cccnc1Br", "product": "O=C(O)c1c[c]cnc1Br + [H]", "bond_dissociation_enthalpy_kcal_per_mol": 114.4}
{"substituent": "methylthio", "molecule": "CSc1ncccc1C(=O)O", "product": "CSc1nc[c]cc1C(=O)O + [H]", "bond_dissociation_enthalpy_kcal_per_mol": 114.5}
{"substituent": "chloro", "molecule": "O=C(O)c1cccnc1Cl", "product": "O=C(O)c1c[c]cnc1Cl + [H]", "bond_dissociation_enthalpy_kcal_per_mol": 114.5}
{"substituent": "carboxy", "molecule": "O=C(O)c1cccnc1C(=O)O", "product": "O=C(O)c1c[c]cnc1C(=O)O + [H]", "bond_dissociation_enthalpy_kcal_per_mol": 114.6}
{"substituent": "acetoxy", "molecule": "CC(=O)Oc1ncccc1C(=O)O", "product": "CC(=O)Oc1nc[c]cc1C(=O)O + [H]", "bond_dissociation_enthalpy_kcal_per_mol": 114.6}
{"substituent": "nitro", "molecule": "O=C(O)c1cccnc1[N+](=O)[O-]", "product": "O=C(O)c1c[c]cnc1[N+](=O)[O-] + [H]", "bond_dissociation_enthalpy_kcal_per_mol": 114.8}
{"substituent": "amino", "molecule": "Nc1ncccc1C(=O)O", "product": "Nc1nc[c]cc1C(=O)O + [H]", "bond_dissociation_enthalpy_kcal_per_mol": 115.0}
{"substituent": "acetamido", "molecule": "CC(=O)Nc1ncccc1C(=O)O", "product": "CC(=O)Nc1nc[c]cc1C(=O)O + [H]", "bond_dissociation_enthalpy_kcal_per_mol": 115.0}
{"substituent": "fluoro", "molecule": "O=C(O)c1cccnc1F", "product": "O=C(O)c1c[c]cnc1F + [H]", "bond_dissociation_enthalpy_kcal_per_mol": 115.1}

{"substituent": "aminomethyl", "molecule": "CC(CCCN)C(F)(F)F", "product": "C[C](CCCN)C(F)(F)F + [H]", "bond_dissociation_enthalpy_kcal_per_mol": 98.0}
{"substituent": "phenyl", "molecule": "CC(CCc1ccccc1)C(F)(F)F", "product": "C[C](CCc1ccccc1)C(F)(F)F + [H]", "bond_dissociation_enthalpy_kcal_per_mol": 98.3}
{"substituent": "formyl", "molecule": "CC(CCC=O)C(F)(F)F", "product": "C[C](CCC=O)C(F)(F)F + [H]", "bond_dissociation_enthalpy_kcal_per_mol": 98.3}
{"substituent": "cyclopropyl", "molecule": "CC(CCC1CC1)C(F)(F)F", "product": "C[C](CCC1CC1)C(F)(F)F + [H]", "bond_dissociation_enthalpy_kcal_per_mol": 98.6}
{"substituent": "ethyl", "molecule": "CCCCC(C)C(F)(F)F", "product": "CCCC[C](C)C(F)(F)F + [H]", "bond_dissociation_enthalpy_kcal_per_mol": 98.7}
{"substituent": "methyl", "molecule": "CCCC(C)C(F)(F)F", "product": "CCC[C](C)C(F)(F)F + [H]", "bond_dissociation_enthalpy_kcal_per_mol": 98.7}
{"substituent": "isopropyl", "molecule": "CC(C)CCC(C)C(F)(F)F", "product": "C[C](CCC(C)C)C(F)(F)F + [H]", "bond_dissociation_enthalpy_kcal_per_mol": 98.7}
{"substituent": "mercapto", "molecule": "CC(CCS)C(F)(F)F", "product": "C[C](CCS)C(F)(F)F + [H]", "bond_dissociation_enthalpy_kcal_per_mol": 98.8}
{"substituent": "methoxy", "molecule": "COCCC(C)C(F)(F)F", "product": "COCC[C](C)C(F)(F)F + [H]", "bond_dissociation_enthalpy_kcal_per_mol": 98.9}
{"substituent": "amino", "molecule": "CC(CCN)C(F)(F)F", "product": "C[C](CCN)C(F)(F)F + [H]", "bond_dissociation_enthalpy_kcal_per_mol": 98.9}
{"substituent": "cyano", "molecule": "CC(CCC#N)C(F)(F)F", "product": "C[C](CCC#N)C(F)(F)F + [H]", "bond_dissociation_enthalpy_kcal_per_mol": 98.9}
{"substituent": "H", "molecule": "CCC(C)C(F)(F)F", "product": "CC[C](C)C(F)(F)F + [H]", "bond_dissociation_enthalpy_kcal_per_mol": 99.0}
{"substituent": "trifluoromethyl", "molecule": "CC(CCC(F)(F)F)C(F)(F)F", "product": "C[C](CCC(F)(F)F)C(F)(F)F + [H]", "bond_dissociation_enthalpy_kcal_per_mol": 99.0}
{"substituent": "fluoro", "molecule": "CC(CCF)C(F)(F)F", "product": "C[C](CCF)C(F)(F)F + [H]", "bond_dissociation_enthalpy_kcal_per_mol": 99.1}
{"substituent": "methylsulfonyl", "molecule": "CC(CCS(C)(=O)=O)C(F)(F)F", "product": "C[C](CCS(C)(=O)=O)C(F)(F)F + [H]", "bond_dissociation_enthalpy_kcal_per_mol": 99.2}
{"substituent": "acetoxy", "molecule": "CC(=O)OCCC(C)C(F)(F)F", "product": "C[C](CCOC(C)=O)C(F)(F)F + [H]", "bond_dissociation_enthalpy_kcal_per_mol": 99.2}
{"substituent": "ethynyl", "molecule": "C#CCCC(C)C(F)(F)F", "product": "C#CCC[C](C)C(F)(F)F + [H]", "bond_dissociation_enthalpy_kcal_per_mol": 99.3}
{"substituent": "carboxy", "molecule": "CC(CCC(=O)O)C(F)(F)F", "product": "C[C](CCC(=O)O)C(F)(F)F + [H]", "bond_dissociation_enthalpy_kcal_per_mol": 99.3}
{"substituent": "methylthio", "molecule": "CSCCC(C)C(F)(F)F", "product": "CSCC[C](C)C(F)(F)F + [H]", "bond_dissociation_enthalpy_kcal_per_mol": 99.4}
{"substituent": "bromo", "molecule": "CC(CCBr)C(F)(F)F", "product": "C[C](CCBr)C(F)(F)F + [H]", "bond_dissociation_enthalpy_kcal_per_mol": 99.7}